## Enthalpies of homolysis (calculated, gas phase, 298.15 K, some bonds left out, ±2 kJ/mol)

### C#CCC=CNC(C=C)C(=O)OC

bond	radicals formed	enthalpy of homolysis (kJ/mol)
C-C	[C]#C + [CH2]C=CNC(C=C)C(=O)OC	448
C-C	C#C[CH2] + [CH]=CNC(C=C)C(=O)OC	375
C-N	[CH]=CCC#C + C=CC([NH])C(=O)OC	423
C-N	C#CCC=C[NH] + C=C[CH]C(=O)OC	214
C-C	C#CCC=CN[CH]C(=O)OC + [CH]=C (vinyl radical)	329
C-C	C#CCC=CN[CH]C=C + CO[C]=O	290
C-O	C#CCC=CNC([C]=O)C=C + C[O] (methoxy radical)	423
C-H	[C]#CCC=CNC(C=C)C(=O)OC + [H] (hydrogen atom)	553
C-H	C#C[CH]C=CNC(C=C)C(=O)OC + [H] (hydrogen atom)	309
C-H	C#CC[C]=CNC(C=C)C(=O)OC + [H] (hydrogen atom)	467
C-H	C#CCC=[C]NC(C=C)C(=O)OC + [H] (hydrogen atom)	448
N-H	C#CCC=C[N]C(C=C)C(=O)OC + [H] (hydrogen atom)	362
C-H	C#CCC=CN[C](C=C)C(=O)OC + [H] (hydrogen atom)	299
C-H	C#CCC=CNC([C]=C)C(=O)OC + [H] (hydrogen atom)	456
C-H	[CH]=CC(NC=CCC#C)C(=O)OC + [H] (hydrogen atom)	466
C-H	C#CCC=CNC(C=C)C(=O)O[CH2] + [H] (hydrogen atom)	416

### O=C(Cc1ccccc1)OCO

bond	radicals formed	enthalpy of homolysis (kJ/mol)
C-C	O=[C]OCO + [CH2]c1ccccc1 (benzyl radical)	342
C-C	[CH2]C(=O)OCO + [c]1ccccc1 (phenyl radical)	411
C-O	O=[C]Cc1ccccc1 + [O]CO	414
C-O	[O]C(=O)Cc1ccccc1 + [CH2]O	389
C-O	[CH2]OC(=O)Cc1ccccc1 + [OH] (hydroxyl radical)	422
C-H	O=C([CH]c1ccccc1)OCO + [H] (hydrogen atom)	352
C-H	O=C(Cc1[c]cccc1)OCO + [H] (hydrogen atom)	473
C-H	O=C(Cc1c[c]ccc1)OCO + [H] (hydrogen atom)	472
C-H	O=C(Cc1cc[c]cc1)OCO + [H] (hydrogen atom)	473
C-H	O=C(Cc1ccccc1)O[CH]O + [H] (hydrogen atom)	411
O-H	[O]COC(=O)Cc1ccccc1 + [H] (hydrogen atom)	450